Calculated molecules in contact (gas phase, best geometry found, against the relaxed molecules far apart, from a machine-learned potential, ±0.004 eV):

pair	binding energy (eV)	closest contact
CSCB(C)C with ClC(Cl)Cl	0.212	S···H 2.62 Å
N#Cc1ccccc1 with CS(C)=O	0.348	H···O 2.15 Å